Bond dissociation enthalpies, calculated (isolated molecules, 298.15 K, from a machine-learned potential, ±0.5 kcal/mol):

CN(C)CC#N:

bond: radicals formed; bond dissociation enthalpy (kcal/mol)
- C-N: C[N]C + [CH2]C#N; 72.4
- C-N: methyl radical, [CH3] + C[N]CC#N; 81.6
- C-H: CN(C)[CH]C#N + hydrogen atom, [H]; 83.0
- C-H: [CH2]N(C)CC#N + hydrogen atom, [H]; 94.3
- C-C: [CH2]N(C)C + [C]#N; 111.9

NC(=O)CSSCF:

- C-S: [CH2]C(N)=O + FCS[S]; 58.7
- C-S: NC(=O)CS[S] + [CH2]F; 60.4
- S-S: NC(=O)C[S] + FC[S]; 64.5
- C-C: N[C]=O + [CH2]SSCF; 81.7
- C-H: NC(=O)[CH]SSCF + hydrogen atom, [H]; 91.4
- C-H: NC(=O)CSS[CH]F + hydrogen atom, [H]; 96.4
- C-N: amino radical, [NH2] + O=[C]CSSCF; 99.6
- C-F: [CH2]SSCC(N)=O + fluorine atom, [F]; 105.8
- N-H: [NH]C(=O)CSSCF + hydrogen atom, [H]; 112.9

COC(=O)CB(C)C:

- C-O: methyl radical, [CH3] + CB(C)CC([O])=O; 86.7
- C-C: CO[C]=O + [CH2]B(C)C; 89.4
- C-H: COC(=O)[CH]B(C)C + hydrogen atom, [H]; 94.6
- C-H: [CH2]B(C)CC(=O)OC + hydrogen atom, [H]; 96.3
- C-H: [CH2]OC(=O)CB(C)C + hydrogen atom, [H]; 99.2
- C-O: methoxy radical, C[O] + CB(C)C[C]=O; 100.2
- C-B: [CH2]C(=O)OC + C[B]C; 100.7
- C-B: C[B]CC(=O)OC + methyl radical, [CH3]; 104.5

N#Cc1ccnc(O)c1:

- O-H: N#Cc1ccnc([O])c1 + hydrogen atom, [H]; 99.3
- C-H: N#Cc1c[c]nc(O)c1 + hydrogen atom, [H]; 109.3
- C-O: N#Cc1c[c]ncc1 + hydroxyl radical, [OH]; 115.6
- C-H: N#Cc1[c]cnc(O)c1 + hydrogen atom, [H]; 116.6
- C-H: N#Cc1[c]c(O)ncc1 + hydrogen atom, [H]; 116.7
- C-C: [C]#N + Oc1c[c]ccn1; 131.1

COCC[SiH2]C=O:

- C-Si: COCC[SiH2] + formyl radical, [CH]=O; 72.9
- C-H: COCC[SiH2][C]=O + hydrogen atom, [H]; 79.5
- C-O: methyl radical, [CH3] + [O]CC[SiH2]C=O; 84.4
- C-O: methoxy radical, C[O] + [CH2]C[SiH2]C=O; 85.0
- C-C: [CH2]OC + [CH2][SiH2]C=O; 85.4
- C-Si: [CH2]COC + O=C[SiH2]; 86.8
- Si-H: COCC[SiH]C=O + hydrogen atom, [H]; 89.8
- C-H: CO[CH]C[SiH2]C=O + hydrogen atom, [H]; 94.7
- C-H: [CH2]OCC[SiH2]C=O + hydrogen atom, [H]; 97.0
- C-H: COC[CH][SiH2]C=O + hydrogen atom, [H]; 97.5

CC(C)C(C)(C)CC#N:

- C-C: C[C](C)C(C)C + [CH2]C#N; 80.7
- C-C: isopropyl radical, C[CH]C + C[C](C)CC#N; 84.1
- C-C: methyl radical, [CH3] + C[CH]C(C)(C)CC#N; 87.2
- C-C: C[C](CC#N)C(C)C + methyl radical, [CH3]; 87.2
- C-H: CC(C)C(C)(C)[CH]C#N + hydrogen atom, [H]; 93.3
- C-H: C[C](C)C(C)(C)CC#N + hydrogen atom, [H]; 96.5
- C-H: [CH2]C(C)C(C)(C)CC#N + hydrogen atom, [H]; 101.1
- C-H: [CH2]C(C)(CC#N)C(C)C + hydrogen atom, [H]; 101.9
- C-C: [CH2]C(C)(C)C(C)C + [C]#N; 122.5